## Proton affinities, calculated (isolated molecules, 298.15 K, from a machine-learned potential, ±0.5 kcal/mol)

### C=Cc1ccc(C(=O)OC)cn1

| ion formed | atom | proton affinity (kcal/mol) |
| --- | --- | --- |
| C=Cc1ccc(C(=O)OC)c[nH+]1 | N | 223.1 |
| C=Cc1ccc(C(=[OH+])OC)cn1 | O | 200.8 |

### C#Cc1nocc1CC

| ion formed | atom | proton affinity (kcal/mol) |
| --- | --- | --- |
| C#Cc1[nH+]occ1CC | N | 207.7 |

### COCCN(C=O)Cc1ccc(F)cc1

| ion formed | atom | proton affinity (kcal/mol) |
| --- | --- | --- |
| COCCN(C=[OH+])Cc1ccc(F)cc1 | O | 222.4 |

### COCCCC1CC1

| ion formed | atom | proton affinity (kcal/mol) |
| --- | --- | --- |
| C[OH+]CCCC1CC1 | O | 205.4 |

### NNC#Cc1cc(Br)c2cnc(C(F)(F)F)c(F)c2c1

| ion formed | atom | proton affinity (kcal/mol) |
| --- | --- | --- |
| NNC#Cc1cc(Br)c2c[nH+]c(C(F)(F)F)c(F)c2c1 | N | 221.7 |
| [NH3+]NC#Cc1cc(Br)c2cnc(C(F)(F)F)c(F)c2c1 | N | 196.5 |
| N[NH2+]C#Cc1cc(Br)c2cnc(C(F)(F)F)c(F)c2c1 | N | 191.0 |

### CN(C[N+](=O)[O-])C1CCC(C=O)CCC1[Si](C)(C)C

| ion formed | atom | proton affinity (kcal/mol) |
| --- | --- | --- |
| C[NH+](C[N+](=O)[O-])C1CCC(C=O)CCC1[Si](C)(C)C | N | 222.9 |
| CN(C[N+](=O)[O-])C1CCC(C=[OH+])CCC1[Si](C)(C)C | O | 201.6 |

### O=S(=O)(CO)NCBr

| ion formed | atom | proton affinity (kcal/mol) |
| --- | --- | --- |
| O=S(=[OH+])(CO)NCBr | O | 186.0 |
| O=S(=O)(C[OH2+])NCBr | O | 181.4 |

### CNc1ccc(NC(C)=O)cc1C#N

| ion formed | atom | proton affinity (kcal/mol) |
| --- | --- | --- |
| C[NH2+]c1ccc(NC(C)=O)cc1C#N | N | 213.5 |
| CNc1ccc(NC(C)=[OH+])cc1C#N | O | 213.1 |
| CNc1ccc(NC(C)=O)cc1C#[NH+] | N | 202.7 |

### CN=CCc1ccc(OC)cc1

| ion formed | atom | proton affinity (kcal/mol) |
| --- | --- | --- |
| C[NH+]=CCc1ccc(OC)cc1 | N | 231.4 |
| CN=CCc1ccc([OH+]C)cc1 | O | 190.9 |

### OCc1ncc(C(F)(F)F)cn1

| ion formed | atom | proton affinity (kcal/mol) |
| --- | --- | --- |
| OCc1ncc(C(F)(F)F)c[nH+]1 | N | 212.2 |

### O=C(CB(O)O)OO

| ion formed | atom | proton affinity (kcal/mol) |
| --- | --- | --- |
| OOC(=[OH+])CB(O)O | O | 197.5 |